Computed isomers of C4H10BNO5 (gas phase, 298.15 K, ±0.5 kcal/mol)

isomer: enthalpy above the lowest of these (kcal/mol)
- COC(=O)C[C@@](N)(O)B(O)O: 19.4
- CC(=O)NCC(O)(O)B(O)O: 10.6
- N[C@@](O)(CB(O)O)CC(=O)O: 0.0